## Vibrations, computed (isolated molecules, harmonic)

### N#C[C@@H](CN)Cc1ccco1, C8H10N2O

Frequencies (harmonic, cm-1): 36, 50, 88, 110, 161, 207, 248, 285, 341, 367, 420, 529, 610, 638, 659, 739, 749, 805, 832, 850, 880, 899, 920, 944, 958, 1019, 1028, 1072, 1111, 1136, 1174, 1195, 1199, 1246, 1277, 1307, 1330, 1363, 1388, 1424, 1428, 1476, 1512, 1552, 1649, 1664, 2289, 3012, 3065, 3071, 3095, 3136, 3258, 3269, 3293, 3508, 3600
Zero-point energy: 451.4 kJ/mol
Entropy at 298.15 K (vibrations below 60 cm^-1 counted as 60): 428.3 J/(mol K)
Rotational constants (GHz): 2.432, 0.642, 0.570

### c1ncc(CN2CN[C@@H]3COCC[C@H]32)nn1, C10H15N5O

Frequencies (harmonic, cm-1): 22, 40, 48, 88, 146, 185, 201, 234, 311, 356, 366, 378, 381, 405, 450, 484, 511, 546, 632, 645, 676, 722, 785, 816, 845, 862, 875, 893, 931, 943, 979, 998, 1003, 1006, 1024, 1032, 1040, 1083, 1090, 1127, 1152, 1160, 1164, 1174, 1194, 1202, 1205, 1220, 1254, 1271, 1277, 1299, 1312, 1318, 1341, 1356, 1378, 1386, 1398, 1400, 1417, 1422, 1424, 1445, 1474, 1490, 1496, 1504, 1511, 1531, 1565, 1615, 2967, 2973, 2986, 2989, 3028, 3033, 3041, 3080, 3096, 3101, 3119, 3122, 3187, 3209, 3493
Zero-point energy: 687.5 kJ/mol
Entropy at 298.15 K (vibrations below 60 cm^-1 counted as 60): 477.9 J/(mol K)
Rotational constants (GHz): 1.545, 0.257, 0.243

### C=COCC(C)(C)C, C7H14O

Frequencies (harmonic, cm-1): 68, 103, 154, 210, 250, 262, 266, 268, 333, 341, 411, 420, 499, 597, 714, 778, 828, 946, 951, 956, 962, 967, 972, 994, 1042, 1067, 1090, 1240, 1249, 1263, 1309, 1329, 1354, 1401, 1403, 1409, 1434, 1452, 1485, 1493, 1496, 1503, 1513, 1520, 1529, 1679, 2995, 3025, 3029, 3033, 3042, 3099, 3102, 3102, 3109, 3124, 3127, 3182, 3205, 3276
Zero-point energy: 520.1 kJ/mol
Entropy at 298.15 K (vibrations below 60 cm^-1 counted as 60): 397.7 J/(mol K)
Rotational constants (GHz): 3.746, 1.130, 1.078